Electron affinities of radicals (computed, gas phase, 298.15 K, from a machine-learned potential, ±0.5 kcal/mol):

radical	anion	electron affinity (kcal/mol)
[O]Nc1c[nH]cc1C=O	O=Cc1c[nH]cc1N[O-]	20.7
O=Cc1c[nH]cc1[N]O	O=Cc1c[nH]cc1[N-]O	26.6
O=C1OC(Cl)C[C]1C1CC1	O=C1OC(Cl)C[C-]1C1CC1	46.4
[CH2]S(=O)CC(=N)OC	[CH2-]S(=O)CC(=N)OC	49.1
COC(=N)[CH]S(C)=O	COC(=N)[CH-]S(C)=O	53.1
O=CC1=C[N]C=C1NO	O=Cc1c[n-]cc1NO	58.6